Tautomeric equilibria, computed (gas phase, 298.15 K, ±0.018 eV):

| tautomer A | tautomer B | ΔH (A to B) (eV) | ΔG (A to B) (eV) | B at equilibrium (%) |
| --- | --- | --- | --- | --- |
| CSC(C)C[N+](=O)[O-] | CSC(C)C=[N+]([O-])O | 0.467 | 0.471 | <1 |
| COC(=O)C(N)CCF | COC(O)C(=N)CCF | 0.873 | 0.883 | <1 |
| COC(=O)C(N)CCF | COC(O)=C(N)CCF | 0.990 | 1.000 | <1 |
| COC(=O)C(N)CCF | COC(O)C(N)=CCF | 1.007 | 1.014 | <1 |